Calculated reaction enthalpies from bond strengths (gas phase, 298.15 K, bond dissociation enthalpies in kcal/mol, machine-learned potential, ±0.5 kcal/mol)

CCN=CCNC(C)=O + F → CC(=O)NCC=NCF + C
Broken: C-C in CCN=CCNC(C)=O 79.5, F-H in F 136.3
Formed: C-F in CC(=O)NCC=NCF 105.2, C-H in C 104.7
ΔH = 215.8 - 209.9 = 5.9 kcal/mol

CCN=CCOC(C)=O + Cl → CC(=O)OCC=NCCl + C
Broken: C-C in CCN=CCOC(C)=O 78.4, Cl-H in Cl 103.0
Formed: C-Cl in CC(=O)OCC=NCCl 74.5, C-H in C 104.7
ΔH = 181.4 - 179.2 = 2.2 kcal/mol

CN(C)CC=NCC#N + [H][H] → CN(C)CC=N + CC#N
Broken: N-C in CN(C)CC=NCC#N 64.8, H-H in [H][H] 104.1
Formed: N-H in CN(C)CC=N 89.7, C-H in CC#N 96.3
ΔH = 168.9 - 186.0 = -17.1 kcal/mol